## Calculated electron affinities of radicals (gas phase, 298.15 K, machine-learned potential, ±2 kJ/mol)

radical	anion	electron affinity (kJ/mol)
CCOc1cnc(C(F)F)cc1C[O]	CCOc1cnc(C(F)F)cc1C[O-]	235.8
CCOc1cnc([NH])s1	CCOc1cnc([NH-])s1	168.9
CCOc1cnc([O])s1	CCOc1cnc([O-])s1	224.5
CCOc1cnc([S])o1	CCOc1cnc([S-])o1	232.8
CCOC1=CN=C[N]1	CCOc1cnc[n-]1	206.1
CCOc1cncc([C](c2ccc3cnccc3c2)S(N)(=O)=O)c1	CCOc1cncc([C-](c2ccc3cnccc3c2)S(N)(=O)=O)c1	265.7
CCOc1cncc(C(c2ccc3cnccc3c2)S([NH])(=O)=O)c1	CCOc1cncc(C(c2ccc3cnccc3c2)S([NH-])(=O)=O)c1	372.6